**Calculated conformers (isolated molecules, atoms numbered as in the SMILES, hydrogens last, from a machine-learned potential, ±0.4 kJ/mol)**

**C=C[C@@H](N/C=C/CC(C)=O)C(=C)C**

conformer: shape | ΔE (kJ/mol)
- 1: C1-C2-C3-N4 7°; C2-C3-N4-C5 -177°; C3-N4-C5-C6 -142°; C5-C6-C7-C8 111°; C6-C7-C8-C9 -79° | 0.00
- 2: C1-C2-C3-N4 -8°; C2-C3-N4-C5 -83°; C3-N4-C5-C6 19°; C5-C6-C7-C8 124°; C6-C7-C8-C9 180° | 0.81
- 3: C1-C2-C3-N4 123°; C2-C3-N4-C5 -175°; C3-N4-C5-C6 145°; C5-C6-C7-C8 131°; C6-C7-C8-C9 -168° | 2.88
- 4: C1-C2-C3-N4 122°; C2-C3-N4-C5 -176°; C3-N4-C5-C6 143°; C5-C6-C7-C8 126°; C6-C7-C8-C9 -175° | 2.97
- 5: C1-C2-C3-N4 -5°; C2-C3-N4-C5 72°; C3-N4-C5-C6 -153°; C5-C6-C7-C8 111°; C6-C7-C8-C9 -78° | 3.26

**C=C[C@@H](N/C=C\CC(C)=O)C(=C)C**

- 1: C1-C2-C3-N4 4°; C2-C3-N4-C5 -173°; C3-N4-C5-C6 -152°; C5-C6-C7-C8 -68°; C6-C7-C8-C9 -82°; hydrogen bond N4-H···O10 2.18 Å | 0.00
- 2: C1-C2-C3-N4 1°; C2-C3-N4-C5 72°; C3-N4-C5-C6 -169°; C5-C6-C7-C8 71°; C6-C7-C8-C9 86°; hydrogen bond N4-H···O10 2.09 Å | 0.26
- 3: C1-C2-C3-N4 123°; C2-C3-N4-C5 -171°; C3-N4-C5-C6 164°; C5-C6-C7-C8 -72°; C6-C7-C8-C9 -86°; hydrogen bond N4-H···O10 2.09 Å | 1.69
- 4: C1-C2-C3-N4 125°; C2-C3-N4-C5 76°; C3-N4-C5-C6 169°; C5-C6-C7-C8 -71°; C6-C7-C8-C9 -86°; hydrogen bond N4-H···O10 2.07 Å | 6.10

**C=C[C@@H](N/C=C/CC(C)=O)[C@@H]1CO1**

- 1: C1-C2-C3-N4 139°; C2-C3-N4-C5 -77°; C3-N4-C5-C6 13°; C5-C6-C7-C8 -116°; C6-C7-C8-C9 56°; hydrogen bond N4-H···O13 2.17 Å | 0.00
- 2: C1-C2-C3-N4 143°; C2-C3-N4-C5 -77°; C3-N4-C5-C6 16°; C5-C6-C7-C8 109°; C6-C7-C8-C9 70°; hydrogen bond N4-H···O13 2.16 Å | 2.65
- 3: C1-C2-C3-N4 117°; C2-C3-N4-C5 63°; C3-N4-C5-C6 -145°; C5-C6-C7-C8 111°; C6-C7-C8-C9 -81° | 8.64
- 4: C1-C2-C3-N4 121°; C2-C3-N4-C5 -167°; C3-N4-C5-C6 16°; C5-C6-C7-C8 124°; C6-C7-C8-C9 -172° | 8.82
- 5: C1-C2-C3-N4 120°; C2-C3-N4-C5 64°; C3-N4-C5-C6 -145°; C5-C6-C7-C8 123°; C6-C7-C8-C9 -167° | 11.01

**C=C[C@@H](N/C=C/CC(C)=O)[C@H]1CO1**

- 1: C1-C2-C3-N4 139°; C2-C3-N4-C5 -78°; C3-N4-C5-C6 15°; C5-C6-C7-C8 128°; C6-C7-C8-C9 -170° | 0.00
- 2: C1-C2-C3-N4 138°; C2-C3-N4-C5 -78°; C3-N4-C5-C6 16°; C5-C6-C7-C8 130°; C6-C7-C8-C9 -166° | 0.01
- 3: C1-C2-C3-N4 120°; C2-C3-N4-C5 -164°; C3-N4-C5-C6 -10°; C5-C6-C7-C8 104°; C6-C7-C8-C9 61° | 1.22
- 4: C1-C2-C3-N4 114°; C2-C3-N4-C5 -65°; C3-N4-C5-C6 146°; C5-C6-C7-C8 107°; C6-C7-C8-C9 53° | 2.44
- 5: C1-C2-C3-N4 118°; C2-C3-N4-C5 -63°; C3-N4-C5-C6 146°; C5-C6-C7-C8 -122°; C6-C7-C8-C9 177° | 2.84

**C=C[C@@H](N/C=C\CC(C)=O)[C@@H]1CO1**

- 1: C1-C2-C3-N4 130°; C2-C3-N4-C5 -166°; C3-N4-C5-C6 -170°; C5-C6-C7-C8 71°; C6-C7-C8-C9 86°; hydrogen bond N4-H···O10 2.08 Å | 0.00
- 2: C1-C2-C3-N4 -133°; C2-C3-N4-C5 -162°; C3-N4-C5-C6 -158°; C5-C6-C7-C8 70°; C6-C7-C8-C9 87°; hydrogen bond N4-H···O10 2.10 Å | 2.09
- 3: C1-C2-C3-N4 -132°; C2-C3-N4-C5 -162°; C3-N4-C5-C6 -156°; C5-C6-C7-C8 69°; C6-C7-C8-C9 85°; hydrogen bond N4-H···O10 2.11 Å | 2.10
- 4: C1-C2-C3-N4 3°; C2-C3-N4-C5 -165°; C3-N4-C5-C6 172°; C5-C6-C7-C8 -72°; C6-C7-C8-C9 -86°; hydrogen bond N4-H···O10 2.05 Å | 3.98
- 5: C1-C2-C3-N4 129°; C2-C3-N4-C5 -64°; C3-N4-C5-C6 -149°; C5-C6-C7-C8 -96°; C6-C7-C8-C9 77° | 4.60